Computed geometry (gas phase, Å, at the energy minimum):

39
C15H19N3O2
C -1.345 -0.613 2.610
H -0.160 -3.227 -4.189
H -0.694 -0.902 -0.155
C 1.910 1.527 -3.623
C -0.111 -1.543 -2.837
H -0.768 -1.991 -2.105
C 0.790 1.974 1.040
H 2.980 1.394 -3.424
N 1.548 -0.539 -4.780
C 0.423 -0.282 -2.663
H -1.224 1.268 0.793
O 1.331 2.358 -2.636
H 1.803 2.034 -4.578
H 0.502 0.219 2.877
H 1.762 1.554 1.321
C 1.235 1.681 -1.397
H -2.487 -1.420 5.759
C 0.918 2.681 -0.307
H -2.276 -3.046 3.132
C 0.081 -0.138 -0.142
H 0.509 2.686 1.816
C -0.234 0.848 0.983
C -2.525 -1.508 4.685
H -0.792 1.117 -1.642
C -1.839 -2.661 4.040
H 1.036 -0.631 0.065
H 2.201 1.199 -1.176
H 1.697 3.441 -0.272
N -0.297 0.182 2.270
O -2.310 -0.763 1.876
H -3.414 -1.133 4.202
C 0.162 0.602 -1.473
H -0.018 3.183 -0.561
N 1.034 -1.756 -4.938
H -0.348 -1.077 4.517
H -1.326 -3.374 4.667
C 0.227 -2.236 -3.996
C 1.255 0.172 -3.695
C -1.236 -1.281 3.935

Structure: O=C(N[C@H]1CC[C@@H]2OCc3nnccc3[C@H]2C1)C1CC1

39
C15H19N3O2
H 1.322 1.834 -1.862
C -1.698 -2.888 0.888
O 0.229 2.318 1.047
N -2.867 -2.963 1.520
H -1.656 -4.919 0.243
H 1.993 4.097 1.758
H 1.312 -0.003 1.062
C -0.740 -1.897 1.131
C 0.562 -1.922 0.368
H 1.269 -2.523 0.946
H -2.249 -3.779 -0.959
H 1.327 -2.834 -1.412
H 2.908 5.178 0.591
H -1.493 -1.683 -1.550
C 0.296 0.285 -0.812
H 0.705 5.976 -0.341
C 0.717 5.079 0.257
C 0.139 -0.430 -2.146
H -0.487 0.163 -2.816
H -0.688 0.413 -0.356
H -0.165 4.879 0.844
C -1.084 -0.947 2.074
C 0.771 2.549 -0.026
H 2.153 -0.664 -0.331
C -0.479 -1.811 -1.937
C -1.495 -3.931 -0.180
N -3.178 -2.065 2.450
C 1.384 3.865 -0.344
H -0.559 -2.347 -2.882
C 0.349 -2.644 -0.963
N 0.845 1.613 -1.006
C -2.315 -1.086 2.708
C 1.167 -0.542 0.128
H -0.446 -0.105 2.304
H -2.638 -0.380 3.460
O -0.191 -3.936 -0.730
C 2.019 4.607 0.808
H 1.836 3.975 -1.320
H 1.122 -0.530 -2.617

Structure: O=C(N[C@H]1CC[C@@H]2OCc3nnccc3[C@@H]2C1)C1CC1

42
C15H19BN2O4S
C -1.506 1.770 -1.176
C 0.718 -1.191 1.267
H 1.061 0.788 -3.125
N -0.055 -1.072 0.046
H -1.045 -1.942 2.235
N 0.419 3.571 -0.265
C 0.514 -0.868 -1.149
C 0.008 0.827 -2.855
H 0.746 -3.099 4.076
C 0.938 0.169 1.919
O 1.726 -0.933 -1.358
C 1.500 -1.047 4.055
B -0.252 -1.668 -3.453
C -0.792 3.503 0.294
H 2.258 -1.328 4.775
H -2.739 2.592 0.393
C 0.023 -2.168 2.209
C -1.784 2.617 -0.115
H -0.972 4.182 1.117
C -0.255 1.839 -1.784
H -3.293 0.574 -1.081
H 1.690 -1.589 0.971
O 0.971 -2.121 -3.791
H -0.568 1.049 -3.757
O -1.348 -2.116 -4.111
O -1.799 -0.542 -1.875
H -2.138 -1.762 -3.693
H -2.805 1.064 -2.708
H -1.055 -0.955 0.090
H -0.017 0.567 2.271
H 1.337 0.864 1.179
H 2.044 0.972 3.598
C -2.436 0.738 -1.730
C 1.915 0.024 3.076
H 1.668 2.796 -1.709
C 0.577 -2.130 3.626
H 2.895 -0.256 2.676
C 0.674 2.741 -1.281
C -0.424 -0.553 -2.308
S -0.156 -0.946 4.806
H 0.124 -3.179 1.813
H 1.630 -1.783 -3.166

Structure: O=C(N[C@H]1CC[C@H]2S[C@H]2C1)[C@]1(B(O)O)Cc2cnccc2CO1

42
C15H19BN2O4S
C 0.239 -1.126 0.722
H -3.342 1.359 -1.170
S -1.228 4.322 -3.526
O -0.232 -0.150 1.657
C 2.126 -0.990 4.435
C 0.159 -0.342 3.008
C -1.386 1.001 -1.982
O -0.203 -3.542 -0.026
C 2.334 -1.196 2.066
H 0.057 0.635 3.479
C -2.597 1.892 -1.761
N -0.929 0.444 -0.723
C 3.418 -1.478 4.548
H 4.229 -1.993 1.451
H -2.501 2.936 -5.086
H -0.889 -3.947 2.236
C -0.251 1.759 -2.673
B -0.242 -2.642 0.979
C 1.777 -1.048 0.680
C -0.247 -0.703 -0.657
N 4.168 -1.834 3.498
H 1.564 -0.732 5.323
H -0.521 -1.039 3.499
C -2.173 2.863 -4.056
H 0.237 2.398 -1.937
C -0.726 2.597 -3.850
O 0.011 -1.400 -1.642
H 0.489 1.036 -3.019
H -0.008 -3.085 -0.864
H -1.045 0.952 0.140
H -1.676 0.155 -2.609
H -3.601 1.378 -3.581
H 2.055 -0.074 0.267
H 2.177 -1.812 0.014
H -4.021 2.974 -2.981
H 3.876 -1.596 5.521
C 3.618 -1.691 2.295
O -0.653 -3.016 2.221
C -3.193 2.277 -3.108
C 1.567 -0.840 3.169
H -0.131 2.510 -4.750
H -2.303 2.786 -1.208

Structure: O=C(N[C@H]1CC[C@H]2S[C@H]2C1)[C@@]1(B(O)O)Cc2cnccc2CO1